**Computed reaction energies (gas phase, 298.15 K, machine-learned potential, ±3 kJ/mol)**

reaction	heat of reaction (kJ/mol)	Gibbs energy of reaction (kJ/mol)
CSc1cnccc1O + ClCl -> Oc1ccncc1SCCl + Cl	-111.8	-108.1
CSc1cnccc1O + OO -> CS(=O)c1cnccc1O + O	-220.3	-211.3
CSc1cnccc1O + ClCl -> CSc1cnc(Cl)cc1O + Cl	-127.5	-125.4
CSc1cnccc1O + ClCl -> CSc1cncc(Cl)c1O + Cl	-111.6	-109.3
CC#CC(C)(N)O -> C=C(N)C#CC + O	40.4	-6.6
CC#CC(C)(N)O + ClCl -> CC#CC(N)(O)CCl + Cl	-117.8	-115.0
CC#CC(C)(N)O + C -> C#CC + CC(C)(N)O	7.6	7.9
CC#CC(C)(N)O + ClCl -> CC(N)(O)C#CCCl + Cl	-100.0	-96.6
N#CN1CCC(Br)C1 + Cl -> N#CN1CCC(Cl)C1 + Br	7.3	6.7
N#CN1CCC(Br)C1 + ClCl -> N#CN1CCC(Br)C1Cl + Cl	-132.5	-131.5
N#CN1CCC(Br)C1 -> N#CN1CC=CC1 + Br	65.2	18.3
N#CN1CCC(Br)C1 + ClCl -> N#CN1CC(Cl)C(Br)C1 + Cl	-119.3	-116.8
CSc1c[nH]c(F)n1 + OO -> CS(=O)c1c[nH]c(F)n1 + O	-210.4	-203.2
CSc1c[nH]c(F)n1 + O[N+](=O)[O-] -> CSc1nc(F)[nH]c1[N+](=O)[O-] + O	-122.1	-114.3
CSc1c[nH]c(F)n1 + ClCl -> Fc1nc(SCCl)c[nH]1 + Cl	-115.2	-111.6
CSc1c[nH]c(F)n1 + ClCl -> CSc1nc(F)[nH]c1Cl + Cl	-103.3	-101.4
CCCC=NCO + ClCl -> CCCC=NC(O)Cl + Cl	-144.1	-140.1
CCCC=NCO + [H][H] -> CCCCNCO	-89.7	-52.9
CCCC=NCO + ClCl -> CCC(Cl)C=NCO + Cl	-124.6	-121.8
CCCC=NCO -> CCCC=NC=O + [H][H]	56.1	20.1
Cc1ccc(CO)s1 + O[N+](=O)[O-] -> Cc1cc([N+](=O)[O-])c(CO)s1 + O	-129.0	-119.7
Cc1ccc(CO)s1 -> Cc1ccc(C=O)s1 + [H][H]	53.9	19.2
Cc1ccc(CO)s1 + ClCl -> Cc1cc(Cl)c(CO)s1 + Cl	-118.9	-117.0
Cc1ccc(CO)s1 + C -> CO + Cc1ccc(C)s1	20.3	13.7
N#CCN=CC[N+](=O)[O-] + 3 [H][H] -> N#CCN=CCN + 2 O	-450.0	-436.5
N#CCN=CC[N+](=O)[O-] + ClCl -> N#CC(Cl)N=CC[N+](=O)[O-] + Cl	-106.1	-102.7
N#CCN=CC[N+](=O)[O-] + C -> C#N + CCN=CC[N+](=O)[O-]	15.6	14.2
N#CCN=CC[N+](=O)[O-] + ClCl -> N#CCN=CC(Cl)[N+](=O)[O-] + Cl	-96.0	-93.2
CCc1ccnc(S)n1 + ClCl -> CC(Cl)c1ccnc(S)n1 + Cl	-122.1	-118.0
CCc1ccnc(S)n1 + ClCl -> Sc1nccc(CCCl)n1 + Cl	-119.8	-116.4
CCc1ccnc(S)n1 + O[N+](=O)[O-] -> CCc1cc([N+](=O)[O-])nc(S)n1 + O	-112.4	-106.6
CCc1ccnc(S)n1 + ClCl -> CCc1cc(Cl)nc(S)n1 + Cl	-129.1	-126.8
CCCCCCCC#N + O -> CCCCCCCC(N)=O	-67.6	-18.3
CCCCCCCC#N + C -> CCCC + CCCCC#N	10.2	2.4
CCCCCCCC#N + ClCl -> CCCCC(Cl)CCC#N + Cl	-134.5	-130.6
CCCCCCCC#N + C -> CCC + CCCCCC#N	10.2	2.2
C=CC(O)CC(=O)CF + C -> C=CC(O)CC(C)=O + CF	4.1	-1.8
C=CC(O)CC(=O)CF + NO -> C=CC(O)CC(CF)=NO + O	-48.9	-42.9
C=CC(O)CC(=O)CF + O -> C=CC(O)CC(O)(O)CF	-29.9	21.5
C=CC(O)CC(=O)CF + CN -> C=CC(O)CC(CF)=NC + O	-5.7	1.7
NC1CCN([N+](=O)[O-])C1 + ClCl -> NC1(Cl)CCN([N+](=O)[O-])C1 + Cl	-146.9	-142.5
NC1CCN([N+](=O)[O-])C1 + ClCl -> NC1CCN([N+](=O)[O-])C1Cl + Cl	-133.3	-130.5